Calculated enthalpies of isomers (gas phase, 298.15 K)

**C17H23N3O3S (±1.4 kJ/mol)**

isomer: ΔH relative to the lowest isomer listed (kJ/mol)
C[C@@H]1CC[C@H](OCc2ccc(O)[nH]2)[C@@H](O)[C@@H](Sc2cccnn2)C1: 16
C[C@@H]1CC[C@@H](OCc2ccc(O)[nH]2)[C@H](O)[C@@H](Sc2cccnn2)C1: 0
C[C@@H]1CC[C@@H](OCc2ccc(O)[nH]2)[C@@H](O)[C@H](Sc2cccnn2)C1: 9
C[C@@H]1CC[C@@H](OCc2ccc(O)[nH]2)[C@H](O)[C@H](Sc2cccnn2)C1: 9

**C9H18N2 (±0.9 kJ/mol)**

C[C@@H]1CC[C@H]2[C@@H]1N[C@@H]2N(C)C: 0
C[C@@H]1CC[C@@H]2[C@H]1N[C@@H]2N(C)C: 11
C[C@@H]1CC[C@@H]2[C@H]1N[C@H]2N(C)C: 13

**C5H9BrO2 (±0.8 kJ/mol)**

CO[C@@H]1CO[C@H](Br)C1: 4
CO[C@@H]1CO[C@@H](Br)C1: 0

**C4H7N5O2 (±2 kJ/mol)**

O/N=C\COCc1nn[nH]n1: 258
CNCOC(=O)n1ncnn1: 69
NC(=O)[C@@H](CO)n1ncnn1: 0
CC(=O)Nc1noc(NN)n1: 43

**C7H9FN4O3S (±1.1 kJ/mol)**

COC(=O)[C@@H]1N[C@H](Oc2nnc(F)[nH]2)CS1: 0
COC(=O)[C@@H]1N[C@@H](Oc2nnc(F)[nH]2)CS1: 3

**C6H11NO3 (±0.8 kJ/mol)**

CC(=O)C/C(CCO)=N/O: 9
CC(=O)C/C(CCO)=N\O: 0

**C7H13FO2 (±1.9 kJ/mol)**

FCOCOCC1CCC1: 123
CO[C@@](O)(F)CC1CCC1: 38
CC(C)(C)[C@@H](O)C(=O)CF: 0
O[C@H](C1CC1)[C@@H](O)CCF: 77
COC(F)(CC1CC1)OC: 98
C=CCC(CF)(OC)OC: 131

**C11H13NO2 (±1 kJ/mol)**

C[C@@H](O)/C=C\C(=O)c1ccc(N)cc1: 0
C[C@@H](O)/C=C/C(=O)c1ccc(N)cc1: 4